## Reaction thermochemistry, computed (gas phase, 298.15 K, ±2 kJ/mol)

reaction,type,reaction enthalpy (kJ/mol),Gibbs energy of reaction (kJ/mol)
CCC1CCSC1 + OO = CCC1CCS(=O)C1 + O,oxidation of the sulfur atom with hydrogen peroxide,-215,-209
CCC1CCSC1 + ClCl = CC(Cl)C1CCSC1 + Cl,chlorination of a saturated carbon,-132,-128